Conformers, computed (isolated molecules, atoms numbered as in the SMILES, hydrogens last, machine-learned potential, ±0.1 kcal/mol):

COCC[C@H](CO)c1ccc(OC)cc1:

{"conformer": "1", "shape": "C1-O2-C3-C4 -178°; O2-C3-C4-C5 78°; C3-C4-C5-C6 -54°; C4-C5-C6-O7 -49°; C5-C6-O7-H26 77°; hydrogen bond O7-H···O2 1.96 Å", "delta_e_kcal_per_mol": 0.00}
{"conformer": "2", "shape": "C1-O2-C3-C4 177°; O2-C3-C4-C5 -80°; C3-C4-C5-C6 75°; C4-C5-C6-O7 -65°; C5-C6-O7-H26 56°; hydrogen bond O7-H···O2 1.79 Å", "delta_e_kcal_per_mol": 0.44}
{"conformer": "3", "shape": "C1-O2-C3-C4 -178°; O2-C3-C4-C5 -75°; C3-C4-C5-C6 54°; C4-C5-C6-O7 51°; C5-C6-O7-H26 -78°; hydrogen bond O7-H···O2 2.03 Å", "delta_e_kcal_per_mol": 0.60}
{"conformer": "4", "shape": "C1-O2-C3-C4 -178°; O2-C3-C4-C5 79°; C3-C4-C5-C6 -63°; C4-C5-C6-O7 178°; C5-C6-O7-H26 55°", "delta_e_kcal_per_mol": 1.92}

COCC[C@H](CO)c1ccncc1:

{"conformer": "1", "shape": "C1-O2-C3-C4 -179°; O2-C3-C4-C5 77°; C3-C4-C5-C6 -55°; C4-C5-C6-O7 -48°; C5-C6-O7-H24 77°; hydrogen bond O7-H···O2 1.97 Å", "delta_e_kcal_per_mol": 0.00}
{"conformer": "2", "shape": "C1-O2-C3-C4 179°; O2-C3-C4-C5 80°; C3-C4-C5-C6 -70°; C4-C5-C6-O7 71°; C5-C6-O7-H24 -65°; hydrogen bond O7-H···O2 1.82 Å", "delta_e_kcal_per_mol": 0.37}
{"conformer": "3", "shape": "C1-O2-C3-C4 -180°; O2-C3-C4-C5 -80°; C3-C4-C5-C6 73°; C4-C5-C6-O7 -66°; C5-C6-O7-H24 59°; hydrogen bond O7-H···O2 1.79 Å", "delta_e_kcal_per_mol": 0.68}
{"conformer": "4", "shape": "C1-O2-C3-C4 180°; O2-C3-C4-C5 -74°; C3-C4-C5-C6 54°; C4-C5-C6-O7 51°; C5-C6-O7-H24 -78°; hydrogen bond O7-H···O2 2.02 Å", "delta_e_kcal_per_mol": 0.90}
{"conformer": "5", "shape": "C1-O2-C3-C4 -177°; O2-C3-C4-C5 57°; C3-C4-C5-C6 -177°; C4-C5-C6-O7 -63°; C5-C6-O7-H24 -71°", "delta_e_kcal_per_mol": 1.04}

COCC[C@H](N)CO:

{"conformer": "1", "shape": "C1-O2-C3-C4 -180°; O2-C3-C4-C5 56°; C3-C4-C5-N6 -180°; C4-C5-N6-H17 73°; C4-C5-C7-O8 177°; hydrogen bond O8-H···N6 2.15 Å", "delta_e_kcal_per_mol": 0.00}
{"conformer": "2", "shape": "C1-O2-C3-C4 80°; O2-C3-C4-C5 73°; C3-C4-C5-N6 58°; C4-C5-N6-H17 -95°; C4-C5-C7-O8 78°; hydrogen bond O8-H···O2 1.82 Å", "delta_e_kcal_per_mol": 0.31}
{"conformer": "3", "shape": "C1-O2-C3-C4 -179°; O2-C3-C4-C5 -56°; C3-C4-C5-N6 -54°; C4-C5-N6-H17 -166°; C4-C5-C7-O8 -178°", "delta_e_kcal_per_mol": 0.69}
{"conformer": "4", "shape": "C1-O2-C3-C4 172°; O2-C3-C4-C5 -65°; C3-C4-C5-N6 68°; C4-C5-N6-H17 97°; C4-C5-C7-O8 82°; hydrogen bond N6-H···O2 2.09 Å; hydrogen bond O8-H···N6 2.18 Å", "delta_e_kcal_per_mol": 0.73}
{"conformer": "5", "shape": "C1-O2-C3-C4 179°; O2-C3-C4-C5 63°; C3-C4-C5-N6 -79°; C4-C5-N6-H17 178°; C4-C5-C7-O8 -177°; hydrogen bond N6-H···O2 2.21 Å", "delta_e_kcal_per_mol": 1.06}

COc1ccc([C@H](C)CO)cc1:

{"conformer": "1", "shape": "C1-O2-C3-C4 -179°; C5-C6-C7-C8 57°; C6-C7-C9-O10 -59°; C7-C9-O10-H24 54°", "delta_e_kcal_per_mol": 0.00}
{"conformer": "2", "shape": "C1-O2-C3-C4 -179°; C5-C6-C7-C8 57°; C6-C7-C9-O10 -175°; C7-C9-O10-H24 -180°", "delta_e_kcal_per_mol": 1.41}
{"conformer": "3", "shape": "C1-O2-C3-C4 179°; C5-C6-C7-C8 -125°; C6-C7-C9-O10 -175°; C7-C9-O10-H24 180°", "delta_e_kcal_per_mol": 1.50}
{"conformer": "4", "shape": "C1-O2-C3-C4 0°; C5-C6-C7-C8 -139°; C6-C7-C9-O10 -65°; C7-C9-O10-H24 171°", "delta_e_kcal_per_mol": 2.20}
{"conformer": "5", "shape": "C1-O2-C3-C4 1°; C5-C6-C7-C8 -116°; C6-C7-C9-O10 71°; C7-C9-O10-H24 -174°", "delta_e_kcal_per_mol": 2.22}

COc1ccc([C@H](CN)CO)cc1:

{"conformer": "1", "shape": "C1-O2-C3-C4 -180°; C5-C6-C7-C8 63°; C6-C7-C8-N9 175°; C7-C8-N9-H22 172°; C6-C7-C10-O11 -169°; hydrogen bond O11-H···N9 1.97 Å", "delta_e_kcal_per_mol": 0.00}
{"conformer": "2", "shape": "C1-O2-C3-C4 0°; C5-C6-C7-C8 -106°; C6-C7-C8-N9 -170°; C7-C8-N9-H22 -179°; C6-C7-C10-O11 84°; hydrogen bond O11-H···N9 2.21 Å", "delta_e_kcal_per_mol": 1.41}
{"conformer": "3", "shape": "C1-O2-C3-C4 0°; C5-C6-C7-C8 -126°; C6-C7-C8-N9 57°; C7-C8-N9-H22 59°; C6-C7-C10-O11 -60°", "delta_e_kcal_per_mol": 1.54}
{"conformer": "4", "shape": "C1-O2-C3-C4 -1°; C5-C6-C7-C8 -104°; C6-C7-C8-N9 -79°; C7-C8-N9-H22 69°; C6-C7-C10-O11 169°", "delta_e_kcal_per_mol": 2.02}
{"conformer": "5", "shape": "C1-O2-C3-C4 -179°; C5-C6-C7-C8 -98°; C6-C7-C8-N9 -77°; C7-C8-N9-H22 -177°; C6-C7-C10-O11 169°", "delta_e_kcal_per_mol": 2.04}

COc1ccc([C@H](CO)CC(C)C)cc1:

{"conformer": "1", "shape": "C1-O2-C3-C4 0°; C5-C6-C7-C8 67°; C6-C7-C8-O9 59°; C7-C8-O9-H24 -55°; C6-C7-C10-C11 -57°", "delta_e_kcal_per_mol": 0.00}
{"conformer": "2", "shape": "C1-O2-C3-C4 0°; C5-C6-C7-C8 -116°; C6-C7-C8-O9 57°; C7-C8-O9-H24 -54°; C6-C7-C10-C11 -178°", "delta_e_kcal_per_mol": 0.94}
{"conformer": "3", "shape": "C1-O2-C3-C4 -179°; C5-C6-C7-C8 -106°; C6-C7-C8-O9 174°; C7-C8-O9-H24 -178°; C6-C7-C10-C11 -56°", "delta_e_kcal_per_mol": 1.44}
{"conformer": "4", "shape": "C1-O2-C3-C4 -179°; C5-C6-C7-C8 -91°; C6-C7-C8-O9 -65°; C7-C8-O9-H24 62°; C6-C7-C10-C11 -175°", "delta_e_kcal_per_mol": 1.47}
{"conformer": "5", "shape": "C1-O2-C3-C4 0°; C5-C6-C7-C8 -94°; C6-C7-C8-O9 -66°; C7-C8-O9-H24 64°; C6-C7-C10-C11 -177°", "delta_e_kcal_per_mol": 1.58}